# Effects of one substituent, computed (isolated molecules, 298.15 K, machine-learned potential, ±0.6 kcal/mol)

## Bond dissociation enthalpy

| substituent | molecule | product | bond dissociation enthalpy (kcal/mol) |
| --- | --- | --- | --- |
| dimethylamino | COC(=O)COC(=O)c1cccc(N(C)C)c1 | COC(=O)COC(=O)c1cc[c]c(N(C)C)c1 + [H] | 111.3 |
| tert-butyl | COC(=O)COC(=O)c1cccc(C(C)(C)C)c1 | COC(=O)COC(=O)c1cc[c]c(C(C)(C)C)c1 + [H] | 111.4 |
| acetyl | COC(=O)COC(=O)c1cccc(C(C)=O)c1 | COC(=O)COC(=O)c1cc[c]c(C(C)=O)c1 + [H] | 112.5 |
| aminomethyl | COC(=O)COC(=O)c1cccc(CN)c1 | COC(=O)COC(=O)c1cc[c]c(CN)c1 + [H] | 112.8 |
| methoxy | COC(=O)COC(=O)c1cccc(OC)c1 | COC(=O)COC(=O)c1cc[c]c(OC)c1 + [H] | 113.0 |
| methylthio | COC(=O)COC(=O)c1cccc(SC)c1 | COC(=O)COC(=O)c1cc[c]c(SC)c1 + [H] | 113.4 |
| hydroxymethyl | COC(=O)COC(=O)c1cccc(CO)c1 | COC(=O)COC(=O)c1cc[c]c(CO)c1 + [H] | 113.5 |
| formyl | COC(=O)COC(=O)c1cccc(C=O)c1 | COC(=O)COC(=O)c1cc[c]c(C=O)c1 + [H] | 113.8 |
| carboxy | COC(=O)COC(=O)c1cccc(C(=O)O)c1 | COC(=O)COC(=O)c1cc[c]c(C(=O)O)c1 + [H] | 114.1 |
| chloro | COC(=O)COC(=O)c1cccc(Cl)c1 | COC(=O)COC(=O)c1cc[c]c(Cl)c1 + [H] | 114.6 |
| cyano | COC(=O)COC(=O)c1cccc(C#N)c1 | COC(=O)COC(=O)c1cc[c]c(C#N)c1 + [H] | 114.7 |
| fluoro | COC(=O)COC(=O)c1cccc(F)c1 | COC(=O)COC(=O)c1cc[c]c(F)c1 + [H] | 115.4 |

| substituent | molecule | product | bond dissociation enthalpy (kcal/mol) |
| --- | --- | --- | --- |
| aminomethyl | CSC(CN)NC(=O)c1ccccc1 | CSC(CN)NC(=O)c1[c]cccc1 + [H] | 110.6 |
| vinyl | C=CC(NC(=O)c1ccccc1)SC | C=CC(NC(=O)c1[c]cccc1)SC + [H] | 110.7 |
| tert-butyl | CSC(NC(=O)c1ccccc1)C(C)(C)C | CSC(NC(=O)c1[c]cccc1)C(C)(C)C + [H] | 110.7 |
| methylthio | CSC(NC(=O)c1ccccc1)SC | CSC(NC(=O)c1[c]cccc1)SC + [H] | 110.9 |
| fluoro | CSC(F)NC(=O)c1ccccc1 | CSC(F)NC(=O)c1[c]cccc1 + [H] | 110.9 |
| amino | CSC(N)NC(=O)c1ccccc1 | CSC(N)NC(=O)c1[c]cccc1 + [H] | 111.0 |
| bromo | CSC(Br)NC(=O)c1ccccc1 | CSC(Br)NC(=O)c1[c]cccc1 + [H] | 111.0 |
| trifluoromethyl | CSC(NC(=O)c1ccccc1)C(F)(F)F | CSC(NC(=O)c1[c]cccc1)C(F)(F)F + [H] | 111.0 |
| formyl | CSC(C=O)NC(=O)c1ccccc1 | CSC(C=O)NC(=O)c1[c]cccc1 + [H] | 111.0 |
| carboxy | CSC(NC(=O)c1ccccc1)C(=O)O | CSC(NC(=O)c1[c]cccc1)C(=O)O + [H] | 111.2 |
| cyano | CSC(C#N)NC(=O)c1ccccc1 | CSC(C#N)NC(=O)c1[c]cccc1 + [H] | 111.3 |
| acetoxy | CSC(NC(=O)c1ccccc1)OC(C)=O | CSC(NC(=O)c1[c]cccc1)OC(C)=O + [H] | 111.3 |

## Hydrolysis of the C(=O)-N bond with O

| substituent | molecule | product | reaction enthalpy (kcal/mol) |
| --- | --- | --- | --- |
| chloro | CCC(Cl)NC(=O)c1ccccc1 | CCC(N)Cl + O=C(O)c1ccccc1 | 0.8 |
| nitro | CCC(NC(=O)c1ccccc1)[N+](=O)[O-] | CCC(N)[N+](=O)[O-] + O=C(O)c1ccccc1 | 1.5 |
| acetoxy | CCC(NC(=O)c1ccccc1)OC(C)=O | CCC(N)OC(C)=O + O=C(O)c1ccccc1 | 2.5 |
| cyano | CCC(C#N)NC(=O)c1ccccc1 | CCC(N)C#N + O=C(O)c1ccccc1 | 3.2 |
| hydroxymethyl | CCC(CO)NC(=O)c1ccccc1 | CCC(N)CO + O=C(O)c1ccccc1 | 4.6 |
| mercapto | CCC(S)NC(=O)c1ccccc1 | CCC(N)S + O=C(O)c1ccccc1 | 5.0 |
| ethyl | CCC(CC)NC(=O)c1ccccc1 | CCC(N)CC + O=C(O)c1ccccc1 | 5.4 |
| methylthio | CCC(NC(=O)c1ccccc1)SC | CCC(N)SC + O=C(O)c1ccccc1 | 5.8 |
| carboxy | CCC(NC(=O)c1ccccc1)C(=O)O | CCC(N)C(=O)O + O=C(O)c1ccccc1 | 6.0 |
| methoxycarbonyl | CCC(NC(=O)c1ccccc1)C(=O)OC | CCC(N)C(=O)OC + O=C(O)c1ccccc1 | 6.4 |
| tert-butyl | CCC(NC(=O)c1ccccc1)C(C)(C)C | CCC(N)C(C)(C)C + O=C(O)c1ccccc1 | 6.8 |
| acetyl | CCC(NC(=O)c1ccccc1)C(C)=O | CCC(N)C(C)=O + O=C(O)c1ccccc1 | 7.6 |